A distorted molecule: computed positions (Å) and forces (kcal/mol/Å, ±0.2); atoms in the order of the SMILES, hydrogens last

**C[Si](C)(C)/C=C/[C@@H](O)[C@@H]1CO1**

Energy above the relaxed shape: 256.8 kcal/mol

{"atoms": ["C", "Si", "C", "C", "C", "C", "C", "O", "C", "C", "O", "H", "H", "H", "H", "H", "H", "H", "H", "H", "H", "H", "H", "H", "H", "H", "H"],
 "positions": [[2.417, 2.29, 0.804], [1.93, 0.659, -0.146], [2.986, -0.513, 0.729], [1.827, 0.71, -1.572], [-0.016, 0.384, 0.815], [-0.9, 0.137, 0.04], [-2.242, -0.126, 0.692], [-3.354, 0.67, -0.27], [-2.608, -1.687, 0.281], [-3.146, -2.145, -0.995], [-4.021, -2.071, 0.36], [2.545, 2.249, 1.793], [3.46, 2.732, 0.458], [1.782, 3.157, 0.562], [2.95, -0.721, 1.828], [2.632, -1.499, 0.162], [3.989, -0.429, 0.357], [1.504, -0.257, -2.179], [2.774, 1.088, -2.121], [1.073, 1.652, -2.073], [-0.042, 0.463, 2.059], [-0.829, 0.171, -0.985], [-2.347, 0.014, 1.517], [-4.089, 0.014, 0.066], [-2.088, -2.347, 0.88], [-2.857, -3.025, -1.153], [-3.435, -1.415, -1.84]],
 "forces": [[34.8, 40.2, -132.8], [-31.0, 42.3, 608.6], [-11.3, -87.3, -26.9], [-59.6, 51.8, -610.9], [279.7, 60.8, 169.7], [-219.8, -36.6, -38.0], [-8.0, -109.6, -524.4], [2.5, -78.7, 87.7], [-38.1, 82.0, 26.2], [-66.2, 190.0, 53.9], [40.0, 9.8, -61.3], [0.7, -16.3, 89.9], [-36.7, -24.8, 7.4], [-4.7, -8.4, 4.4], [-3.3, 12.7, -26.7], [17.1, 28.7, 32.6], [20.1, 3.4, 4.7], [14.5, 45.4, 29.1], [-25.8, -20.6, 21.3], [42.1, -66.1, 41.9], [-6.1, -8.0, -81.0], [-2.8, -5.6, -51.3], [-48.9, 77.3, 389.6], [28.8, 47.4, -30.9], [37.0, -32.7, 18.6], [36.1, -166.0, -43.8], [8.8, -31.1, 42.2]]}